## Conformers (computed, gas phase, atoms numbered as in the SMILES, hydrogens last, ±0.1 kcal/mol)

### COCCC(=O)OCCN

conformer: shape | ΔE (kcal/mol)
1: C1-O2-C3-C4 180°; O2-C3-C4-C5 180°; C3-C4-C5-O6 -1°; C4-C5-O7-C8 -180°; C5-O7-C8-C9 -179° | 0.00
2: C1-O2-C3-C4 173°; O2-C3-C4-C5 -70°; C3-C4-C5-O6 -35°; C4-C5-O7-C8 177°; C5-O7-C8-C9 -87° | 0.26
3: C1-O2-C3-C4 -173°; O2-C3-C4-C5 69°; C3-C4-C5-O6 39°; C4-C5-O7-C8 -178°; C5-O7-C8-C9 87° | 0.31
4: C1-O2-C3-C4 177°; O2-C3-C4-C5 -59°; C3-C4-C5-O6 134°; C4-C5-O7-C8 -180°; C5-O7-C8-C9 -177° | 0.53
5: C1-O2-C3-C4 -180°; O2-C3-C4-C5 179°; C3-C4-C5-O6 -4°; C4-C5-O7-C8 179°; C5-O7-C8-C9 101° | 0.57

### C=C(CO/C=C/CCO)[N+](=O)[O-]

1: C1-C2-C3-O4 -4°; C2-C3-O4-C5 -82°; C3-O4-C5-C6 6°; C5-C6-C7-C8 107°; C6-C7-C8-O9 -64° | 0.00
2: C1-C2-C3-O4 0°; C2-C3-O4-C5 -179°; C3-O4-C5-C6 -1°; C5-C6-C7-C8 -121°; C6-C7-C8-O9 -62° | 0.10
3: C1-C2-C3-O4 -1°; C2-C3-O4-C5 180°; C3-O4-C5-C6 -1°; C5-C6-C7-C8 -115°; C6-C7-C8-O9 -177° | 0.34
4: C1-C2-C3-O4 -2°; C2-C3-O4-C5 -83°; C3-O4-C5-C6 6°; C5-C6-C7-C8 -123°; C6-C7-C8-O9 -62° | 0.86
5: C1-C2-C3-O4 -4°; C2-C3-O4-C5 -83°; C3-O4-C5-C6 6°; C5-C6-C7-C8 -118°; C6-C7-C8-O9 -180° | 1.31

### OB(O)C=C=Cc1ccc(F)cc1

1: H14-O1-B2-O3 0°; O1-B2-O3-H15 180°; O1-B2-C4-C5 179°; C5-C6-C7-C8 3° | 0.00
2: H14-O1-B2-O3 180°; O1-B2-O3-H15 0°; O1-B2-C4-C5 179°; C5-C6-C7-C8 -179° | 2.31